Computed conformers (isolated molecules, atoms numbered as in the SMILES, hydrogens last, machine-learned potential, ±0.1 kcal/mol)

C#C[C@H](Br)COC:

| conformer | shape | ΔE (kcal/mol) |
| --- | --- | --- |
| 1 | C2-C3-C5-O6 -172°; C3-C5-O6-C7 -175° | 0.00 |
| 2 | C2-C3-C5-O6 -66°; C3-C5-O6-C7 176° | 0.04 |
| 3 | C2-C3-C5-O6 -59°; C3-C5-O6-C7 -73° | 0.65 |
| 4 | C2-C3-C5-O6 177°; C3-C5-O6-C7 65° | 0.67 |
| 5 | C2-C3-C5-O6 58°; C3-C5-O6-C7 179° | 1.29 |

C[C@H](S)Br:

| conformer | shape | ΔE (kcal/mol) |
| --- | --- | --- |
| 1 | C1-C2-S3-H9 177° | 0.00 |
| 2 | C1-C2-S3-H9 -53° | 0.10 |
| 3 | C1-C2-S3-H9 57° | 1.28 |

CP(C)CC(=N)c1ccco1:

| conformer | shape | ΔE (kcal/mol) |
| --- | --- | --- |
| 1 | C1-P2-C4-C5 72°; P2-C4-C5-N6 -99°; C4-C5-C7-C8 -2° | 0.00 |
| 2 | C1-P2-C4-C5 -40°; P2-C4-C5-N6 -84°; C4-C5-C7-C8 7° | 0.09 |
| 3 | C1-P2-C4-C5 -48°; P2-C4-C5-N6 -87°; C4-C5-C7-C8 -171° | 0.53 |
| 4 | C1-P2-C4-C5 -174°; P2-C4-C5-N6 98°; C4-C5-C7-C8 173° | 1.51 |
| 5 | C1-P2-C4-C5 -167°; P2-C4-C5-N6 -75°; C4-C5-C7-C8 -173° | 1.58 |

CO[C@](O)(CCl)P(C)C:

| conformer | shape | ΔE (kcal/mol) |
| --- | --- | --- |
| 1 | C1-O2-C3-O4 -48°; O2-C3-O4-H13 -72°; O2-C3-C5-Cl6 72°; O2-C3-P7-C8 176° | 0.00 |
| 2 | C1-O2-C3-O4 169°; O2-C3-O4-H13 -60°; O2-C3-C5-Cl6 59°; O2-C3-P7-C8 -64° | 1.03 |
| 3 | C1-O2-C3-O4 61°; O2-C3-O4-H13 72°; O2-C3-C5-Cl6 -53°; O2-C3-P7-C8 155° | 1.08 |
| 4 | C1-O2-C3-O4 -11°; O2-C3-O4-H13 -79°; O2-C3-C5-Cl6 73°; O2-C3-P7-C8 -167° | 2.19 |
| 5 | C1-O2-C3-O4 58°; O2-C3-O4-H13 -96°; O2-C3-C5-Cl6 86°; O2-C3-P7-C8 -55° | 2.27 |